Bond strengths, computed (isolated molecules, 298.15 K, ±2 kJ/mol):

CC#CC(O)C=CC=O:

bond: radicals formed; bond dissociation enthalpy (kJ/mol)
C-C: [CH3] (methyl radical) + [C]#CC(O)C=CC=O; 530.4
C-H: CC#CC(O)[C]=CC=O + [H] (hydrogen atom); 460.9
C-H: CC#CC(O)C=[C]C=O + [H] (hydrogen atom); 460.1
O-H: CC#CC([O])C=CC=O + [H] (hydrogen atom); 451.2
C-C: [CH]=CC(O)C#CC + [CH]=O (formyl radical); 408.9
C-H: [CH2]C#CC(O)C=CC=O + [H] (hydrogen atom); 383.7
C-H: CC#CC(O)C=C[C]=O + [H] (hydrogen atom); 379.3
C-C: [C]#CC + O=CC=C[CH]O; 379.1
C-C: CC#C[CH]O + [CH]=CC=O; 361.6
C-O: CC#C[CH]C=CC=O + [OH] (hydroxyl radical); 287.6
C-H: CC#C[C](O)C=CC=O + [H] (hydrogen atom); 265.1

CC(=O)C(=O)C=CCO:

C-H: CC(=O)C(=O)[C]=CCO + [H] (hydrogen atom); 454.7
C-H: CC(=O)C(=O)C=[C]CO + [H] (hydrogen atom); 448.2
O-H: CC(=O)C(=O)C=CC[O] + [H] (hydrogen atom); 442.9
C-C: [CH]=CC(=O)C(C)=O + [CH2]O; 412.7
C-C: CC(=O)[C]=O + [CH]=CCO; 404.7
C-H: [CH2]C(=O)C(=O)C=CCO + [H] (hydrogen atom); 401.6
C-C: [CH3] (methyl radical) + O=[C]C(=O)C=CCO; 352.6
C-O: [CH2]C=CC(=O)C(C)=O + [OH] (hydroxyl radical); 314.2
C-C: C[C]=O (acetyl radical) + O=[C]C=CCO; 306.8
C-H: CC(=O)C(=O)C=C[CH]O + [H] (hydrogen atom); 275.7

CC(O)C=CC(=O)C#N:

C-H: CC(O)C=[C]C(=O)C#N + [H] (hydrogen atom); 464.7
C-H: CC(O)[C]=CC(=O)C#N + [H] (hydrogen atom); 462.2
O-H: CC([O])C=CC(=O)C#N + [H] (hydrogen atom); 448.7
C-C: CC(O)C=C[C]=O + [C]#N; 448.0
C-H: [CH2]C(O)C=CC(=O)C#N + [H] (hydrogen atom); 429.2
C-C: [CH]=CC(C)O + N#C[C]=O; 425.8
C-C: C[CH]O + [CH]=CC(=O)C#N; 418.3
C-O: C[CH]C=CC(=O)C#N + [OH] (hydroxyl radical); 319.1
C-H: C[C](O)C=CC(=O)C#N + [H] (hydrogen atom); 272.9
C-C: [CH3] (methyl radical) + N#CC(=O)C=C[CH]O; 251.4